Distorted molecules: calculated positions (Å) and forces (eV/Å, ±0.009); atoms in the order of the SMILES, hydrogens last

**COCC(=O)C(=O)C[N+](=O)[O-]**

Energy above the relaxed shape: 5.524 eV

{"atoms": ["C", "O", "C", "C", "O", "C", "O", "C", "N", "O", "O", "H", "H", "H", "H", "H", "H", "H"],
 "positions": [[-1.351, 2.438, 0.682], [-0.918, 1.46, 1.971], [0.211, 0.804, 1.36], [-0.103, -0.537, 0.56], [-1.255, -0.78, 0.316], [1.058, -1.209, 0.037], [2.121, -1.154, 0.729], [0.823, -2.046, -1.079], [0.201, -1.274, -2.052], [-0.107, -1.789, -3.261], [0.678, -0.148, -2.022], [-2.249, 2.674, 1.332], [-1.968, 1.844, 0.064], [-0.72, 3.048, 0.486], [1.039, 1.478, 0.876], [0.842, 0.574, 2.377], [-0.145, -2.79, -1.041], [1.716, -2.606, -1.464]],
 "forces": [[-10.893, -8.957, 8.173], [1.494, 1.117, -5.362], [2.778, -0.778, 4.18], [-1.401, 5.149, 1.833], [-0.175, -1.179, -0.352], [3.99, -0.395, 4.572], [-2.669, -0.338, -2.521], [-2.579, -6.773, -0.878], [2.597, 0.976, -8.64], [-0.333, 0.907, 4.717], [-1.189, 2.2, 0.123], [1.111, 1.76, -0.889], [0.93, -0.965, -1.76], [7.694, 7.258, -2.548], [-1.954, -1.009, 0.148], [-1.126, -0.375, -2.42], [2.7, 0.618, 1.466], [-0.974, 0.786, 0.156]]}

Bond to hydrogen, length, relaxed length, force on H away from its neighbour:
C1–H12 1.133 1.085 -1.024
C1–H13 1.056 1.090 1.029
C1–H14 0.899 1.094 10.877
C3–H15 1.172 1.098 -2.021
C3–H16 1.219 1.091 -2.532
C8–H17 1.221 1.086 -2.471
C8–H18 1.122 1.086 -1.221

**CC(=O)OC[C@@H](O)c1ccc(Cl)cc1**

Energy above the relaxed shape: 1.996 eV

{"atoms": ["C", "C", "O", "O", "C", "C", "O", "C", "C", "C", "C", "Cl", "C", "C", "H", "H", "H", "H", "H", "H", "H", "H", "H", "H", "H"],
 "positions": [[1.999, 2.656, 3.178], [1.435, 1.652, 2.43], [1.926, 0.308, 2.676], [0.554, 1.716, 1.589], [-0.128, 0.612, 0.957], [0.639, 0.025, -0.224], [1.64, -0.881, 0.175], [-0.337, -0.681, -1.138], [-1.136, 0.065, -2.004], [-2.069, -0.551, -2.825], [-2.197, -1.934, -2.776], [-3.355, -2.716, -3.8], [-1.408, -2.696, -1.928], [-0.478, -2.063, -1.109], [2.082, 3.485, 2.481], [1.27, 2.929, 3.938], [2.952, 2.45, 3.652], [-1.061, 1.048, 0.612], [-0.331, -0.165, 1.694], [1.081, 0.864, -0.774], [1.911, -0.652, 1.073], [-1.023, 1.142, -2.048], [-2.686, 0.024, -3.5], [-1.518, -3.771, -1.913], [0.155, -2.643, -0.455]],
 "forces": [[0.598, 3.842, 1.193], [4.534, -13.399, 2.089], [-1.965, 6.269, -0.965], [-3.45, 2.853, -2.9], [-0.052, -0.606, 0.033], [0.349, -0.103, 0.146], [-0.227, 0.001, -0.313], [-0.082, 0.074, 0.03], [0.017, 0.017, 0.017], [-0.038, -0.005, -0.038], [-0.021, 0.002, -0.012], [0.016, 0.012, 0.013], [0.006, -0.035, -0.009], [0.016, -0.03, 0.026], [0.202, 0.682, 0.325], [0.013, 0.312, 0.156], [-0.215, -0.433, -0.29], [0.081, 0.129, 0.022], [0.133, 0.102, 0.087], [0.002, 0.022, -0.033], [0.06, 0.262, 0.407], [-0.001, 0.0, -0.002], [0.016, -0.013, 0.013], [0.001, 0.03, 0.002], [0.006, 0.015, 0.002]]}

Bond to hydrogen, length, relaxed length, force on H away from its neighbour:
C1–H15 1.086 1.086 0.327
C1–H16 1.088 1.088 0.179
C1–H17 1.084 1.084 -0.234
C5–H18 1.086 1.086 -0.025
C5–H19 1.090 1.090 -0.039
C6–H20 1.096 1.096 0.034
O7–H21 0.966 0.966 0.458
C9–H22 1.084 1.084 0.000
C10–H23 1.080 1.080 -0.024
C13–H24 1.081 1.081 -0.030
C14–H25 1.079 1.079 -0.003

**Cc1ccc(CC(=O)[C@@H](O)C(C)C)cc1**

Energy above the relaxed shape: 0.414 eV

{"atoms": ["C", "C", "C", "C", "C", "C", "C", "O", "C", "O", "C", "C", "C", "C", "C", "H", "H", "H", "H", "H", "H", "H", "H", "H", "H", "H", "H", "H", "H", "H", "H", "H", "H"],
 "positions": [[3.199, -2.925, 2.023], [2.086, -1.898, 1.885], [2.395, -0.646, 1.402], [1.381, 0.272, 1.201], [0.052, -0.003, 1.522], [-1.059, 0.974, 1.303], [-2.001, 0.544, 0.16], [-3.202, 0.425, 0.374], [-1.429, 0.187, -1.186], [-2.491, -0.232, -2.07], [-0.693, 1.375, -1.808], [-0.103, 1.003, -3.165], [-1.647, 2.628, -1.948], [-0.238, -1.238, 2.01], [0.773, -2.2, 2.137], [3.253, -3.583, 1.173], [4.177, -2.483, 2.195], [2.956, -3.567, 2.939], [3.418, -0.368, 1.134], [1.676, 1.245, 0.821], [-0.667, 1.953, 0.992], [-1.68, 1.104, 2.2], [-0.699, -0.579, -1.044], [-3.267, -0.199, -1.474], [0.068, 1.646, -1.104], [-0.941, 0.668, -3.865], [0.454, 1.853, -3.58], [0.565, 0.172, -3.071], [-1.089, 3.425, -2.398], [-2.49, 2.37, -2.584], [-2.062, 2.928, -0.985], [-1.242, -1.541, 2.282], [0.529, -3.165, 2.604]],
 "forces": [[-1.036, -0.618, 2.017], [1.574, -0.843, -0.46], [0.118, 0.669, -0.468], [0.245, 0.81, -0.074], [0.282, 0.913, -0.483], [-0.494, 0.598, -0.756], [-0.675, -0.427, 1.282], [0.763, 0.167, -0.401], [-1.063, 0.858, -1.201], [0.394, 0.131, 1.37], [-1.402, 1.026, -0.438], [-1.293, 0.107, -0.559], [0.327, -1.601, 0.262], [0.09, -1.905, 0.37], [-0.921, -0.449, 1.17], [-0.01, -0.2, -0.363], [-0.079, 0.16, -0.086], [0.476, 0.68, -1.254], [-0.338, -0.189, 0.211], [-0.283, 0.03, -0.016], [0.031, -0.142, 0.304], [0.181, -0.037, -0.336], [0.401, -0.94, 0.081], [0.222, -0.106, -0.506], [0.77, 0.144, 0.231], [1.131, 0.669, 0.847], [-0.278, -0.262, -0.059], [0.509, -0.52, 0.059], [0.165, 0.544, -0.118], [0.039, -0.008, -0.121], [0.179, 0.139, -0.007], [-0.083, 0.242, -0.051], [0.054, 0.359, -0.445]]}

Bond to hydrogen, length, relaxed length, force on H away from its neighbour:
C1–H16 1.076 1.091 0.408
C1–H17 1.087 1.087 -0.020
C1–H18 1.145 1.089 -1.486
C3–H19 1.093 1.082 -0.416
C4–H20 1.085 1.083 -0.044
C6–H21 1.099 1.093 -0.201
C6–H22 1.099 1.088 -0.381
C9–H23 1.068 1.097 0.959
O10–H24 0.979 0.967 -0.488
C11–H25 1.072 1.095 0.735
C12–H26 1.142 1.088 -1.545
C12–H27 1.098 1.090 -0.322
C12–H28 1.070 1.091 0.727
C13–H29 1.072 1.090 0.540
C13–H30 1.087 1.089 0.042
C13–H31 1.091 1.092 -0.036
C14–H32 1.083 1.083 -0.004
C15–H33 1.099 1.082 -0.516